**Bond strengths, computed (gas phase, 298.15 K, from a machine-learned potential, ±0.5 kcal/mol)**

**CCc1cocc1S**

bond  radicals formed                         bond dissociation enthalpy (kcal/mol)
C-H   CCc1co[c]c1S + hydrogen atom ([H])      120.4
C-H   CCc1[c]occ1S + hydrogen atom ([H])      118.1
C-C   ethyl radical ([CH2]C) + Sc1[c]coc1     109.7
C-H   [CH2]Cc1cocc1S + hydrogen atom ([H])    100.0
C-S   CCc1[c]coc1 + sulfanyl radical ([SH])   93.2
C-H   C[CH]c1cocc1S + hydrogen atom ([H])     86.8
C-C   methyl radical ([CH3]) + [CH2]c1cocc1S  77.1
S-H   CCc1cocc1[S] + hydrogen atom ([H])      75.8

**CCc1nnc(SC)o1**

bond  radicals formed                            bond dissociation enthalpy (kcal/mol)
C-C   ethyl radical ([CH2]C) + CSc1nn[c]o1       115.0
C-H   [CH2]Cc1nnc(SC)o1 + hydrogen atom ([H])    102.6
C-H   [CH2]Sc1nnc(CC)o1 + hydrogen atom ([H])    96.6
C-S   CCc1nn[c]o1 + C[S]                         95.4
C-H   C[CH]c1nnc(SC)o1 + hydrogen atom ([H])     88.3
C-C   methyl radical ([CH3]) + [CH2]c1nnc(SC)o1  79.3
C-S   CCc1nnc([S])o1 + methyl radical ([CH3])    70.4

**C#Cc1ncccc1C**

bond  radicals formed                         bond dissociation enthalpy (kcal/mol)
C-C   [C]#C + Cc1[c]nccc1                     133.4
C-H   [C]#Cc1ncccc1C + hydrogen atom ([H])    132.0
C-H   C#Cc1nc[c]cc1C + hydrogen atom ([H])    113.3
C-H   C#Cc1ncc[c]c1C + hydrogen atom ([H])    112.2
C-H   C#Cc1n[c]ccc1C + hydrogen atom ([H])    107.6
C-C   C#Cc1[c]cccn1 + methyl radical ([CH3])  105.4
C-H   C#Cc1ncccc1[CH2] + hydrogen atom ([H])  89.9

**CCCC(=O)CSC**

bond  radicals formed                          bond dissociation enthalpy (kcal/mol)
C-H   [CH2]CCC(=O)CSC + hydrogen atom ([H])    101.5
C-H   C[CH]CC(=O)CSC + hydrogen atom ([H])     99.2
C-H   [CH2]SCC(=O)CCC + hydrogen atom ([H])    95.1
C-H   CC[CH]C(=O)CSC + hydrogen atom ([H])     91.8
C-C   methyl radical ([CH3]) + [CH2]CC(=O)CSC  89.9
C-H   CCCC(=O)[CH]SC + hydrogen atom ([H])     85.5
C-C   [CH2]CC + CSC[C]=O                       85.2
C-C   ethyl radical ([CH2]C) + [CH2]C(=O)CSC   83.6
C-C   CCC[C]=O + [CH2]SC                       76.8
C-S   CCCC(=O)C[S] + methyl radical ([CH3])    75.5
C-S   [CH2]C(=O)CCC + C[S]                     68.2

**CC(=S)c1ccccc1**

bond  radicals formed                           bond dissociation enthalpy (kcal/mol)
C-H   CC(=S)c1cc[c]cc1 + hydrogen atom ([H])    112.9
C-H   CC(=S)c1c[c]ccc1 + hydrogen atom ([H])    112.8
C-H   CC(=S)c1[c]cccc1 + hydrogen atom ([H])    111.3
C-C   C[C]=S + phenyl radical ([c]1ccccc1)      99.0
C-H   [CH2]C(=S)c1ccccc1 + hydrogen atom ([H])  84.9
C-C   methyl radical ([CH3]) + S=[C]c1ccccc1    83.4

**CC(=O)ON=CC=O**

bond  radicals formed                          bond dissociation enthalpy (kcal/mol)
C-H   CC(=O)ON=[C]C=O + hydrogen atom ([H])    107.5
C-H   [CH2]C(=O)ON=CC=O + hydrogen atom ([H])  98.5
C-C   methyl radical ([CH3]) + O=[C]ON=CC=O    93.6
C-H   CC(=O)ON=C[C]=O + hydrogen atom ([H])    93.0
C-C   [CH]=NOC(C)=O + formyl radical ([CH]=O)  88.5
C-O   acetyl radical (C[C]=O) + [O]N=CC=O      70.1
N-O   CC([O])=O + [N]=CC=O                     51.3